Geometry, calculated (isolated molecules, Å, at the energy minimum)

CP(C)c1cnc(C(C)(C)C)cc1Cc1nnsn1, C13H19N4PS:

38
CP(C)c1cnc(C(C)(C)C)cc1Cc1nnsn1
C -0.6793 2.4165 3.4794
P -1.4727 2.3534 1.8232
C -2.9500 1.3412 2.2291
C -0.4456 1.0861 0.9773
C 0.1462 0.0206 1.6679
N 0.9018 -0.9251 1.1211
C 1.1272 -0.8704 -0.2021
C 1.9985 -1.9833 -0.7625
C 2.2287 -1.8363 -2.2632
C 3.3494 -1.9542 -0.0418
C 1.3078 -3.3224 -0.4880
C 0.5835 0.1433 -0.9813
C -0.2079 1.1341 -0.3994
C -0.8082 2.1902 -1.3010
C -1.9967 1.6387 -2.0179
N -3.1760 1.4395 -1.3434
N -4.0812 0.9195 -2.1061
S -3.4452 0.6958 -3.6173
N -1.9726 1.2801 -3.2875
H -1.2145 3.1562 4.0744
H 0.3536 2.7471 3.3805
H -0.7034 1.4664 4.0120
H -2.6781 0.4152 2.7371
H -3.6073 1.9240 2.8745
H -3.4826 1.1115 1.3084
H -0.0012 -0.0747 2.7367
H 2.8613 -2.6529 -2.6113
H 1.2930 -1.8795 -2.8219
H 2.7329 -0.8994 -2.5033
H 3.8730 -1.0172 -0.2370
H 3.9748 -2.7752 -0.3944
H 3.2093 -2.0534 1.0324
H 1.1301 -3.4471 0.5781
H 1.9361 -4.1419 -0.8396
H 0.3501 -3.3784 -1.0073
H 0.7632 0.1759 -2.0466
H -1.1199 3.0530 -0.7150
H -0.0783 2.5031 -2.0444

Rotational constants (GHz): 0.339, 0.252, 0.163

CP(C)c1cnc(C(F)F)[nH]1, C6H9F2N2P:

20
CP(C)c1cnc(C(F)F)[nH]1
C -2.0791 1.7362 0.7547
P -1.7940 0.3200 -0.3781
C -2.5344 -1.0230 0.6316
C -0.0364 0.0147 -0.0592
C 0.7363 -0.1518 1.0694
N 2.0510 -0.3632 0.7446
C 2.0825 -0.3261 -0.5687
C 3.3123 -0.5036 -1.3786
F 3.5371 0.5928 -2.1536
F 3.1720 -1.5489 -2.2392
N 0.8594 -0.1029 -1.1009
H -1.5634 2.6162 0.3753
H -3.1471 1.9506 0.7839
H -1.7305 1.5264 1.7655
H -3.6166 -0.8960 0.6461
H -2.3086 -1.9854 0.1764
H -2.1609 -1.0165 1.6553
H 0.4138 -0.1319 2.0960
H 4.1754 -0.6758 -0.7426
H 0.6314 -0.0318 -2.0778

Rotational constants (GHz): 2.223, 0.444, 0.441

CP(C)c1cnc([C@@H](O)[C@@H]2CCNCN[C@@H]2[C@@H](O)[C@H]2CCNC2)o1, C16H29N4O3P:

53
CP(C)c1cnc([C@@H](O)[C@@H]2CCNCN[C@@H]2[C@@H](O)[C@H]2CCNC2)o1
C -4.3007 -1.0819 -3.3317
P -3.7531 0.2392 -4.4860
C -2.4728 -0.6915 -5.4177
C -2.6926 1.1755 -3.3690
C -2.6586 2.4894 -3.0398
N -1.6645 2.7151 -2.0950
C -1.1485 1.5468 -1.8979
C -0.0475 1.2427 -0.9337
O 0.2967 2.4528 -0.2801
C -0.4655 0.1391 0.0497
C -1.6245 0.5938 0.9463
C -2.4398 -0.5634 1.5102
N -1.8730 -1.1380 2.7285
C -0.4261 -1.1266 2.8713
N 0.3911 -1.5275 1.7323
C 0.7510 -0.4972 0.7664
C 1.7613 0.5175 1.3424
O 1.1703 1.5083 2.1754
C 2.8660 -0.1456 2.1365
C 3.6918 -1.1647 1.3368
C 5.1412 -0.9863 1.8579
N 5.1082 0.0134 2.9348
C 3.9323 0.8325 2.6381
O -1.6982 0.5564 -2.6189
H -4.8616 -1.8264 -3.8959
H -4.9630 -0.6550 -2.5804
H -3.4592 -1.5668 -2.8378
H -1.7814 -1.2126 -4.7566
H -1.9163 -0.0059 -6.0543
H -2.9728 -1.4182 -6.0574
H -3.2821 3.2807 -3.4147
H 0.8213 0.8915 -1.5030
H -0.2616 3.1477 -0.6548
H -0.8669 -0.6587 -0.5866
H -1.2792 1.2353 1.7550
H -2.3021 1.1994 0.3380
H -3.4425 -0.2049 1.7492
H -2.5557 -1.3124 0.7145
H -2.2277 -2.0732 2.8638
H -0.0985 -0.1292 3.1523
H -0.2057 -1.7920 3.7066
H 0.0043 -2.3400 1.2713
H 1.3143 -1.0178 -0.0158
H 2.2277 1.0185 0.4840
H 0.7705 2.1482 1.5748
H 2.4196 -0.6425 3.0001
H 3.6470 -0.9413 0.2681
H 3.3149 -2.1760 1.4757
H 5.5787 -1.9137 2.2220
H 5.7832 -0.6129 1.0595
H 4.9392 -0.4654 3.8111
H 4.1902 1.5418 1.8452
H 3.6210 1.4020 3.5092

Rotational constants (GHz): 0.406, 0.103, 0.097

CP(C)c1cnc([C@@H](O)[C@@H]2CCNCN[C@@H]2[C@H](O)[C@H]2CCNC2)o1, C16H29N4O3P:

53
CP(C)c1cnc([C@@H](O)[C@@H]2CCNCN[C@@H]2[C@H](O)[C@H]2CCNC2)o1
C -4.7172 1.4002 3.1085
P -4.2423 2.0555 1.4592
C -4.7776 0.6446 0.4108
C -2.4712 1.7195 1.5075
C -1.3895 2.5046 1.2863
N -0.2246 1.7671 1.4611
C -0.6396 0.5807 1.7762
C 0.1730 -0.6566 1.9970
O -0.3717 -1.4168 3.0615
C 0.2812 -1.5108 0.7182
C 1.2873 -2.6390 0.9606
C 0.9477 -3.9583 0.2588
N 0.4729 -3.8771 -1.1213
C 0.9752 -2.7826 -1.9155
N 0.2160 -1.5456 -1.7285
C 0.5477 -0.7082 -0.5753
C 1.9488 -0.0692 -0.6693
O 2.2729 0.6826 0.4921
C 2.1331 0.7784 -1.9320
C 1.1630 1.9756 -2.0317
C 2.0802 3.1761 -2.3130
N 3.3581 2.8640 -1.6766
C 3.5368 1.4390 -1.9546
O -1.9799 0.4604 1.8246
H -4.3289 0.3967 3.2778
H -4.3456 2.0662 3.8849
H -5.8049 1.3774 3.1713
H -4.4279 0.7979 -0.6086
H -5.8665 0.6143 0.3963
H -4.3988 -0.3071 0.7819
H -1.3720 3.5464 1.0206
H 1.1625 -0.3454 2.3181
H -1.2712 -1.6593 2.8253
H -0.7157 -1.9479 0.5740
H 1.3396 -2.8439 2.0311
H 2.2823 -2.3013 0.6693
H 1.8321 -4.5987 0.2944
H 0.1728 -4.4742 0.8271
H -0.5358 -3.8353 -1.1435
H 2.0458 -2.6813 -1.7044
H 0.8780 -3.0390 -2.9707
H 0.2493 -0.9914 -2.5724
H -0.1769 0.1112 -0.6026
H 2.7024 -0.8586 -0.7042
H 1.5492 1.2960 0.6922
H 2.0303 0.1263 -2.8012
H 0.6473 2.1343 -1.0823
H 0.3991 1.8370 -2.7970
H 2.2506 3.2780 -3.3869
H 1.6833 4.1203 -1.9449
H 3.2450 2.9643 -0.6741
H 3.9791 1.3379 -2.9470
H 4.2151 0.9952 -1.2290

Rotational constants (GHz): 0.267, 0.159, 0.122